Proton affinities of CCCNS(C)(=O)=O (computed, isolated molecules, 298.15 K, machine-learned potential, ±0.02 eV)

ion formed: atom, proton affinity (eV)
CCCNS(C)(=O)=[OH+]: O, 8.468